Calculated vibrations (gas phase, harmonic)

CO[C@@H]1CCCCC1=O, C7H12O2

Vibrational wavenumbers, cm⁻¹: 70, 100, 137, 177, 239, 270, 325, 379, 455, 469, 496, 605, 699, 759, 820, 857, 898, 935, 972, 1018, 1041, 1087, 1105, 1142, 1154, 1165, 1189, 1234, 1254, 1281, 1292, 1349, 1350, 1363, 1377, 1385, 1394, 1471, 1480, 1484, 1496, 1503, 1507, 1515, 1775, 3006, 3025, 3030, 3040, 3047, 3050, 3067, 3089, 3093, 3101, 3126, 3146
Zero-point energy: 484 kJ/mol
Entropy at 298.15 K (vibrations below 60 cm^-1 counted as 60): 387.1 J/(mol K)
Rotational constants (GHz): 2.146, 1.555, 1.199

CS(=O)(=O)[C@@H]1C[C@@H](C(=O)O)CCC1=O, C8H12O5S

Vibrational wavenumbers, cm⁻¹: 35, 46, 65, 82, 144, 162, 190, 201, 220, 245, 267, 321, 350, 368, 407, 449, 484, 498, 532, 590, 602, 630, 701, 709, 747, 769, 788, 837, 909, 940, 975, 979, 989, 1013, 1058, 1079, 1137, 1155, 1172, 1181, 1200, 1241, 1266, 1278, 1303, 1310, 1342, 1358, 1366, 1372, 1383, 1385, 1436, 1458, 1463, 1465, 1491, 1511, 1761, 1814, 3032, 3048, 3060, 3064, 3072, 3088, 3110, 3118, 3124, 3171, 3182, 3769
Zero-point energy: 539 kJ/mol
Entropy at 298.15 K (vibrations below 60 cm^-1 counted as 60): 491.4 J/(mol K)
Rotational constants (GHz): 1.028, 0.441, 0.371

CS(=O)(=O)[C@@H]1C[C@H](C(=O)O)CCC1=O, C8H12O5S

Vibrational wavenumbers, cm⁻¹: 30, 42, 71, 101, 112, 170, 177, 198, 223, 250, 280, 295, 340, 368, 379, 443, 485, 501, 518, 574, 601, 635, 688, 737, 749, 791, 809, 843, 904, 940, 975, 981, 998, 1008, 1068, 1091, 1108, 1138, 1148, 1180, 1187, 1230, 1253, 1284, 1300, 1315, 1346, 1348, 1361, 1373, 1377, 1384, 1429, 1455, 1472, 1475, 1498, 1516, 1777, 1818, 3023, 3029, 3038, 3054, 3063, 3064, 3114, 3124, 3129, 3162, 3201, 3769
Zero-point energy: 538 kJ/mol
Entropy at 298.15 K (vibrations below 60 cm^-1 counted as 60): 492.9 J/(mol K)
Rotational constants (GHz): 1.052, 0.408, 0.327

CS(=O)(=O)[C@@H]1C[C@@H](C=O)CCC1=O, C8H12O4S

Vibrational wavenumbers, cm⁻¹: 45, 59, 83, 104, 155, 177, 190, 220, 230, 267, 290, 336, 369, 404, 411, 449, 498, 528, 592, 645, 703, 742, 764, 792, 804, 889, 941, 947, 977, 979, 989, 1052, 1062, 1090, 1148, 1162, 1178, 1201, 1240, 1264, 1278, 1305, 1313, 1349, 1358, 1364, 1371, 1381, 1409, 1429, 1457, 1463, 1465, 1488, 1508, 1760, 1780, 2921, 3024, 3035, 3048, 3059, 3064, 3087, 3088, 3117, 3125, 3171, 3182
Zero-point energy: 523 kJ/mol
Entropy at 298.15 K (vibrations below 60 cm^-1 counted as 60): 473.9 J/(mol K)
Rotational constants (GHz): 1.085, 0.574, 0.450